Computed conformers (isolated molecules, atoms numbered as in the SMILES, hydrogens last, ±0.1 kcal/mol):

COC(=O)/C=C/C=C\C=C\Cl

{"conformer": "1", "shape": "C1-O2-C3-O4 0°; O2-C3-C5-C6 180°; C5-C6-C7-C8 180°; C7-C8-C9-C10 180°", "relative_energy_kcal_per_mol": 0.00}
{"conformer": "2", "shape": "C1-O2-C3-O4 0°; O2-C3-C5-C6 0°; C5-C6-C7-C8 -180°; C7-C8-C9-C10 180°", "relative_energy_kcal_per_mol": 0.65}
{"conformer": "3", "shape": "C1-O2-C3-O4 0°; O2-C3-C5-C6 -178°; C5-C6-C7-C8 173°; C7-C8-C9-C10 -41°", "relative_energy_kcal_per_mol": 3.18}
{"conformer": "4", "shape": "C1-O2-C3-O4 0°; O2-C3-C5-C6 -178°; C5-C6-C7-C8 39°; C7-C8-C9-C10 -175°", "relative_energy_kcal_per_mol": 3.35}
{"conformer": "5", "shape": "C1-O2-C3-O4 -1°; O2-C3-C5-C6 -2°; C5-C6-C7-C8 -173°; C7-C8-C9-C10 42°", "relative_energy_kcal_per_mol": 3.69}

NC[C@@H]1CN(Cl)CCO1

{"conformer": "1", "shape": "H10-N1-C2-C3 -53°; N1-C2-C3-C4 -180°; C2 on C3 equatorial; Cl6 on N5 equatorial", "relative_energy_kcal_per_mol": 0.00}
{"conformer": "2", "shape": "H10-N1-C2-C3 62°; N1-C2-C3-C4 59°; C2 on C3 equatorial; Cl6 on N5 equatorial", "relative_energy_kcal_per_mol": 0.19}
{"conformer": "3", "shape": "H10-N1-C2-C3 168°; N1-C2-C3-C4 -64°; C2 on C3 equatorial; Cl6 on N5 equatorial", "relative_energy_kcal_per_mol": 0.81}
{"conformer": "4", "shape": "H10-N1-C2-C3 -179°; N1-C2-C3-C4 59°; C2 on C3 equatorial; Cl6 on N5 axial", "relative_energy_kcal_per_mol": 1.60}
{"conformer": "5", "shape": "H10-N1-C2-C3 64°; N1-C2-C3-C4 179°; C2 on C3 equatorial; Cl6 on N5 axial", "relative_energy_kcal_per_mol": 1.77}

Clc1ccc([C@@H]2C[C@@H]2c2ccccc2)cc1

{"conformer": "1", "shape": "C4-C5-C6-C7 23°; C7-C8-C9-C10 43°", "relative_energy_kcal_per_mol": 0.00}
{"conformer": "2", "shape": "C4-C5-C6-C7 157°; C7-C8-C9-C10 16°", "relative_energy_kcal_per_mol": 0.66}

CC(=O)NCOCO

{"conformer": "1", "shape": "C1-C2-N4-C5 -178°; C2-N4-C5-O6 92°; N4-C5-O6-C7 -67°; C5-O6-C7-O8 -55°; O6-C7-O8-H17 85°; hydrogen bond O8-H···O3 1.93 Å", "relative_energy_kcal_per_mol": 0.00}
{"conformer": "2", "shape": "C1-C2-N4-C5 -178°; C2-N4-C5-O6 90°; N4-C5-O6-C7 -94°; C5-O6-C7-O8 78°; O6-C7-O8-H17 -77°; hydrogen bond O8-H···O3 1.88 Å", "relative_energy_kcal_per_mol": 1.04}
{"conformer": "3", "shape": "C1-C2-N4-C5 -174°; C2-N4-C5-O6 98°; N4-C5-O6-C7 82°; C5-O6-C7-O8 -69°; O6-C7-O8-H17 -67°", "relative_energy_kcal_per_mol": 4.21}
{"conformer": "4", "shape": "C1-C2-N4-C5 11°; C2-N4-C5-O6 70°; N4-C5-O6-C7 64°; C5-O6-C7-O8 64°; O6-C7-O8-H17 67°", "relative_energy_kcal_per_mol": 4.95}
{"conformer": "5", "shape": "C1-C2-N4-C5 -20°; C2-N4-C5-O6 -72°; N4-C5-O6-C7 -87°; C5-O6-C7-O8 63°; O6-C7-O8-H17 65°", "relative_energy_kcal_per_mol": 5.03}

CC(=O)[C@@]1(Sc2cnon2)C[C@@H](C[C@@H](C(=O)O)[C@H]2CS2)[C@@H](C)C1

{"conformer": "1", "shape": "C1-C2-C4-S5 46°; C2-C4-S5-C6 60°; C4-S5-C6-C7 1°; C11-C12-C13-C14 179°; C12-C13-C14-C15 61°", "relative_energy_kcal_per_mol": 0.00}
{"conformer": "2", "shape": "C1-C2-C4-S5 61°; C2-C4-S5-C6 65°; C4-S5-C6-C7 -6°; C11-C12-C13-C14 179°; C12-C13-C14-C15 61°", "relative_energy_kcal_per_mol": 0.17}
{"conformer": "3", "shape": "C1-C2-C4-S5 60°; C2-C4-S5-C6 73°; C4-S5-C6-C7 -32°; C11-C12-C13-C14 -66°; C12-C13-C14-C15 178°", "relative_energy_kcal_per_mol": 0.44}
{"conformer": "4", "shape": "C1-C2-C4-S5 33°; C2-C4-S5-C6 62°; C4-S5-C6-C7 172°; C11-C12-C13-C14 -68°; C12-C13-C14-C15 77°", "relative_energy_kcal_per_mol": 1.85}
{"conformer": "5", "shape": "C1-C2-C4-S5 49°; C2-C4-S5-C6 58°; C4-S5-C6-C7 8°; C11-C12-C13-C14 -160°; C12-C13-C14-C15 177°", "relative_energy_kcal_per_mol": 2.45}